# Reaction energies (calculated, gas phase, 298.15 K, ±0.8 kcal/mol)

{"reaction": "CS(=O)(=O)c1nc2ccc(N)cc2[nH]1 + 2 water, O → CS(=O)(=O)c1nc2ccc([N+](=O)[O-])cc2[nH]1 + 3 hydrogen, [H][H]", "type": "reverse of the reduction of the nitro group with hydrogen", "heat_of_reaction_kcal_per_mol": 109.9, "delta_g_kcal_per_mol": 106.8}